Dissociation curves of O=CCC(O)O and CO, C···O, computed (gas phase, molecules kept rigid in the shapes that they have in contact, zero with the same shapes far apart, ±0.4 kJ/mol)

distance (Å)  interaction energy (kJ/mol)
2.32          -23.3
2.52          -34.5
2.72          -37.1
2.92          -35.4
3.12          -31.6
3.42          -24.9
3.72          -18.7
4.22          -11.1
4.72          -6.5
5.72          -2.4
6.72          -1.1
8.72          -0.4